# Calculated vibrations (isolated molecules, harmonic)

## Nc1cc(OC(F)F)ncn1, C5H5F2N3O

Harmonic vibrations (cm^-1): 48, 59, 158, 185, 226, 306, 350, 391, 446, 471, 493, 556, 573, 633, 705, 718, 777, 844, 867, 991, 1000, 1008, 1071, 1128, 1135, 1183, 1234, 1288, 1324, 1375, 1388, 1412, 1482, 1515, 1619, 1640, 1670, 3185, 3194, 3223, 3608, 3737
Zero-point energy: 3.051 eV
Entropy at 298.15 K (vibrations below 60 cm^-1 counted as 60): 402.0 J/(mol K)
Rotational constants (GHz): 3.059, 0.590, 0.526

## FC(F)OC[C@H]1C[C@@H](C(F)(F)F)CNCO1, C8H12F5NO2

Harmonic vibrations (cm^-1): 13, 45, 49, 76, 99, 129, 154, 183, 204, 212, 252, 286, 321, 355, 392, 438, 451, 490, 522, 532, 567, 576, 583, 657, 698, 740, 794, 823, 875, 891, 919, 934, 978, 1004, 1011, 1066, 1084, 1098, 1119, 1129, 1135, 1171, 1187, 1200, 1224, 1240, 1262, 1287, 1292, 1312, 1326, 1344, 1369, 1381, 1384, 1389, 1406, 1416, 1420, 1433, 1440, 1497, 1500, 1512, 1521, 1525, 3034, 3044, 3058, 3061, 3064, 3076, 3109, 3116, 3127, 3137, 3164, 3549
Zero-point energy: 5.918 eV
Entropy at 298.15 K (vibrations below 60 cm^-1 counted as 60): 515.4 J/(mol K)
Rotational constants (GHz): 0.886, 0.260, 0.225

## N/C(C[SiH3])=N/O, C2H8N2OSi

Harmonic vibrations (cm^-1): 59, 118, 145, 274, 320, 333, 349, 430, 516, 557, 591, 620, 713, 789, 858, 890, 940, 965, 970, 976, 1119, 1177, 1199, 1349, 1425, 1460, 1645, 1722, 2237, 2257, 2283, 3066, 3132, 3546, 3653, 3861
Zero-point energy: 2.885 eV
Entropy at 298.15 K (vibrations below 60 cm^-1 counted as 60): 366.1 J/(mol K)
Rotational constants (GHz): 3.646, 2.152, 1.531